# Reaction thermochemistry (calculated, gas phase, 298.15 K, ±2 kJ/mol)

reaction	ΔH (kJ/mol)
CC(CN)CC1CC1 + hydrogen bromide, Br = CC(CBr)CC1CC1 + ammonia, N	-29.1
ClCC(CBr)CC1CC1 + hydrogen chloride, Cl = CC(CBr)CC1CC1 + chlorine, ClCl	120.2